Conformers (computed, isolated molecules, atoms numbered as in the SMILES, hydrogens last, ±0.4 kJ/mol)

COC(=O)[C@H]1C[C@H](C(C)(C)C)CO1

conformer,shape,energy above the lowest (kJ/mol)
1,C1-O2-C3-O4 1°; O2-C3-C5-C6 87°; C6-C7-C8-C9 64°,0.0
2,C1-O2-C3-O4 0°; O2-C3-C5-C6 -99°; C6-C7-C8-C9 -178°,2.1
3,C1-O2-C3-O4 1°; O2-C3-C5-C6 -104°; C6-C7-C8-C9 61°,2.2
4,C1-O2-C3-O4 175°; O2-C3-C5-C6 179°; C6-C7-C8-C9 -174°,29.2

COCc1cc(=O)[nH]c(=O)[nH]1

conformer,shape,energy above the lowest (kJ/mol)
1,C1-O2-C3-C4 72°; O2-C3-C4-C5 -143°,0.0
2,C1-O2-C3-C4 176°; O2-C3-C4-C5 149°,1.8
3,C1-O2-C3-C4 180°; O2-C3-C4-C5 0°,10.5
4,C1-O2-C3-C4 80°; O2-C3-C4-C5 13°,10.6

O=CC[C@H](C[C@H]1CO1)OC(F)(F)F

conformer,shape,energy above the lowest (kJ/mol)
1,O1-C2-C3-C4 -13°; C2-C3-C4-C5 -86°; C3-C4-C5-C6 56°; C4-C5-C6-C7 -146°; C3-C4-O9-C10 -104°,0.0
2,O1-C2-C3-C4 -1°; C2-C3-C4-C5 -71°; C3-C4-C5-C6 179°; C4-C5-C6-C7 -138°; C3-C4-O9-C10 -103°,3.2
3,O1-C2-C3-C4 -16°; C2-C3-C4-C5 -85°; C3-C4-C5-C6 55°; C4-C5-C6-C7 -147°; C3-C4-O9-C10 -172°,4.3
4,O1-C2-C3-C4 -117°; C2-C3-C4-C5 58°; C3-C4-C5-C6 172°; C4-C5-C6-C7 -140°; C3-C4-O9-C10 -103°,6.3

c1nc(COc2cc3scnc3nn2)co1

conformer,shape,energy above the lowest (kJ/mol)
1,N2-C3-C4-O5 88°; C3-C4-O5-C6 76°; C4-O5-C6-C7 -175°,0.0
2,N2-C3-C4-O5 -87°; C3-C4-O5-C6 -78°; C4-O5-C6-C7 178°,0.1
3,N2-C3-C4-O5 -180°; C3-C4-O5-C6 179°; C4-O5-C6-C7 -179°,5.6
4,N2-C3-C4-O5 -73°; C3-C4-O5-C6 177°; C4-O5-C6-C7 -177°,6.1
5,N2-C3-C4-O5 175°; C3-C4-O5-C6 83°; C4-O5-C6-C7 179°,8.6

C=C(O)CBr

conformer,shape,energy above the lowest (kJ/mol)
1,C1-C2-O3-H8 156°; C1-C2-C4-Br5 -127°,0.0
2,C1-C2-O3-H8 0°; C1-C2-C4-Br5 -1°,5.8
3,C1-C2-O3-H8 178°; C1-C2-C4-Br5 0°,15.8

CN[C@H]1C[C@](C)(Cl)[C@](S[C@H]2CCN2)(C(=O)Nc2nncs2)CS1

conformer,shape,energy above the lowest (kJ/mol)
1,C1-N2-C3-C4 76°; C5-C8-S9-C10 172°; C8-S9-C10-C11 169°; C5-C8-C14-O15 -97°; C8-C14-N16-C17 -178°; N2 on C3 equatorial; C6 on C5 equatorial; Cl7 on C5 axial; S9 on C8 axial; C14 on C8 equatorial,0.0
2,C1-N2-C3-C4 68°; C5-C8-S9-C10 -78°; C8-S9-C10-C11 111°; C5-C8-C14-O15 -11°; C8-C14-N16-C17 177°; N2 on C3 axial; C6 on C5 axial; Cl7 on C5 equatorial; S9 on C8 equatorial; C14 on C8 axial,11.1
3,C1-N2-C3-C4 166°; C5-C8-S9-C10 169°; C8-S9-C10-C11 78°; C5-C8-C14-O15 -108°; C8-C14-N16-C17 -179°,17.0
4,C1-N2-C3-C4 70°; C5-C8-S9-C10 178°; C8-S9-C10-C11 170°; C5-C8-C14-O15 -110°; C8-C14-N16-C17 -176°,26.4
5,C1-N2-C3-C4 70°; C5-C8-S9-C10 -64°; C8-S9-C10-C11 153°; C5-C8-C14-O15 -71°; C8-C14-N16-C17 -176°; hydrogen bond N16-H···N13 1.89 Å,37.4